Bond dissociation enthalpies, calculated (isolated molecules, 298.15 K, from a machine-learned potential, ±0.6 kcal/mol)

CCC(C)[Si](C)(C)C

bond: radicals formed, bond dissociation enthalpy (kcal/mol)
C-H: [CH2][Si](C)(C)C(C)CC + [H], 101.1
C-H: [CH2]CC(C)[Si](C)(C)C + [H], 100.9
C-H: [CH2]C(CC)[Si](C)(C)C + [H], 97.8
C-H: C[CH]C(C)[Si](C)(C)C + [H], 95.9
C-H: CC[C](C)[Si](C)(C)C + [H], 93.6
C-Si: CCC(C)[Si](C)C + [CH3], 92.3
C-C: [CH3] + [CH2]C(C)[Si](C)(C)C, 85.8
C-Si: C[CH]CC + C[Si](C)C, 85.4
C-C: CC[CH][Si](C)(C)C + [CH3], 84.4
C-C: [CH2]C + C[CH][Si](C)(C)C, 82.9

C=CC(Cc1ccccc1)OC(=O)CC(C)(C)C

C-H: C=CC(Cc1cc[c]cc1)OC(=O)CC(C)(C)C + [H], 112.9
C-H: C=CC(Cc1c[c]ccc1)OC(=O)CC(C)(C)C + [H], 112.7
C-H: C=CC(Cc1[c]cccc1)OC(=O)CC(C)(C)C + [H], 112.5
C-H: [CH]=CC(Cc1ccccc1)OC(=O)CC(C)(C)C + [H], 111.7
C-H: C=[C]C(Cc1ccccc1)OC(=O)CC(C)(C)C + [H], 109.0
C-C: [CH2]C(C=C)OC(=O)CC(C)(C)C + [c]1ccccc1, 104.8
C-H: [CH2]C(C)(C)CC(=O)OC(C=C)Cc1ccccc1 + [H], 102.8
C-O: C=CC([O])Cc1ccccc1 + CC(C)(C)C[C]=O, 100.7
C-C: [CH]=C + CC(C)(C)CC(=O)O[CH]Cc1ccccc1, 99.1
C-H: C=CC(Cc1ccccc1)OC(=O)[CH]C(C)(C)C + [H], 94.9
C-C: C=CC(Cc1ccccc1)O[C]=O + [CH2]C(C)(C)C, 93.9
C-H: C=CC([CH]c1ccccc1)OC(=O)CC(C)(C)C + [H], 90.7
C-C: C=CC(Cc1ccccc1)OC(=O)C[C](C)C + [CH3], 87.1
C-H: C=C[C](Cc1ccccc1)OC(=O)CC(C)(C)C + [H], 85.4
C-C: [CH2]C(=O)OC(C=C)Cc1ccccc1 + C[C](C)C, 83.6
C-O: C=C[CH]Cc1ccccc1 + CC(C)(C)CC([O])=O, 76.2
C-C: C=C[CH]OC(=O)CC(C)(C)C + [CH2]c1ccccc1, 63.3